Proton affinities, computed (gas phase, 298.15 K, from a machine-learned potential, ±2 kJ/mol)

COc1ccc(CCOC=O)cc1

ion formed: atom, proton affinity (kJ/mol)
COc1ccc(CCOC=[OH+])cc1: O, 839
C[OH+]c1ccc(CCOC=O)cc1: O, 796
COc1ccc(CC[OH+]C=O)cc1: O, 762

CP(C)CCOC=O

C[PH+](C)CCOC=O: P, 964

CS(=O)(=O)CCOC=O

CS(=O)(=[OH+])CCOC=O: O, 840
CS(=O)(=O)CCOC=[OH+]: O, 838